Computed electron affinities of radicals (gas phase, 298.15 K, machine-learned potential, ±0.5 kcal/mol):

| radical | anion | electron affinity (kcal/mol) |
| --- | --- | --- |
| CP(C)PCB([O])O | CP(C)PCB([O-])O | 76.3 |
| CP(C)PC[CH]C#N | CP(C)PC[CH-]C#N | 38.7 |
| CP(C)P[CH]S(C)(=O)=O | CP(C)P[CH-]S(C)(=O)=O | 60.5 |
| [CH2]S(=O)(=O)CPP(C)C | [CH2-]S(=O)(=O)CPP(C)C | 54.9 |
| CPB([O])O | CPB([O-])O | 65.0 |